Relaxed molecules, computed positions (Å). Atoms in the order of the SMILES, hydrogens last

atom x y z
N1 -0.293 -2.024 -2.255
C2 -1.131 -2.121 -1.076
S3 -0.770 -3.620 -0.096
C4 -1.024 -0.876 -0.185
O5 -1.410 -0.886 0.973
N6 -0.537 0.205 -0.816
C7 -0.389 1.483 -0.144
C8 1.005 1.722 0.363
C9 1.183 2.508 1.630
C10 1.433 1.025 1.622
H11 -0.604 -2.672 -2.965
H12 0.661 -2.271 -2.021
H13 -2.168 -2.165 -1.407
H14 -1.185 -3.093 1.065
H15 -0.236 0.070 -1.767
H16 -1.086 1.480 0.693
H17 -0.690 2.272 -0.834
H18 1.762 1.855 -0.399
H19 0.290 2.861 2.124
H20 2.033 3.169 1.703
H21 2.455 0.688 1.692
H22 0.700 0.389 2.096

Bonds of each atom but hydrogen, with their lengths:
N1: C2 1.450, H11 1.010, H12 1.013
C2: N1 1.450, S3 1.827, C4 1.535, H13 1.089
S3: C2 1.827, H14 1.341
C4: C2 1.535, O5 1.221, N6 1.343
O5: C4 1.221
N6: C4 1.343, C7 1.451, H15 1.007
C7: N6 1.451, C8 1.502, H16 1.089, H17 1.091
C8: C7 1.502, C9 1.502, C10 1.501, H18 1.082
C9: C8 1.502, C10 1.504, H19 1.080, H20 1.079
C10: C8 1.501, C9 1.504, H21 1.078, H22 1.080

Double bond: C4=O5

C2 [C@@H]: H13, S3, C4 clockwise seen from N1

SMILES: N[C@@H](S)C(=O)NCC1CC1

---

atom x y z
N1 -1.104 2.208 -1.550
C2 -0.183 1.204 -1.010
C3 -0.995 -0.039 -0.673
O4 -1.809 -0.384 -1.783
C5 -0.150 -1.278 -0.400
O6 0.527 -1.684 -1.570
C7 0.935 -1.066 0.632
O8 0.292 -0.571 1.819
C9 1.113 -0.333 2.846
F10 1.752 -1.431 3.260
F11 0.396 0.136 3.853
F12 2.057 0.570 2.549
H13 -0.605 2.919 -2.067
H14 -1.599 2.678 -0.803
H15 0.539 0.951 -1.787
H16 0.363 1.544 -0.127
H17 -1.620 0.161 0.204
H18 -2.052 0.464 -2.182
H19 -0.825 -2.066 -0.055
H20 -0.129 -1.633 -2.274
H21 1.664 -0.340 0.275
H22 1.435 -2.008 0.846

Bonds of each atom but hydrogen, with their lengths:
N1: C2 1.466, H13 1.011, H14 1.012
C2: N1 1.466, C3 1.522, H15 1.090, H16 1.092
C3: C2 1.522, O4 1.419, C5 1.524, H17 1.095
O4: C3 1.419, H18 0.968
C5: C3 1.524, O6 1.411, C7 1.512, H19 1.093
O6: C5 1.411, H20 0.964
C7: C5 1.512, O8 1.438, H21 1.089, H22 1.088
O8: C7 1.438, C9 1.336
C9: O8 1.336, F10 1.336, F11 1.322, F12 1.340
F10: C9 1.336
F11: C9 1.322
F12: C9 1.340

C3 [C@@H]: H17, O4, C5 clockwise seen from C2
C5 [C@@H]: H19, O6, C7 clockwise seen from C3

SMILES: NC[C@@H](O)[C@@H](O)COC(F)(F)F

---

atom x y z
O1 -0.173 -2.915 -2.331
C2 0.876 -3.050 -1.757
O3 1.847 -3.871 -2.212
C4 1.268 -2.384 -0.467
C5 0.427 -1.159 -0.147
C6 0.761 -0.608 1.234
C7 -0.236 0.484 1.642
C8 -0.747 1.282 0.432
C9 -1.183 2.653 0.851
C10 -2.566 2.948 1.221
O11 -2.045 3.352 -0.050
C12 0.333 1.344 -0.642
C13 0.615 -0.056 -1.204
H14 1.499 -4.278 -3.016
H15 1.164 -3.143 0.313
H16 2.329 -2.132 -0.514
H17 -0.622 -1.470 -0.148
H18 1.777 -0.201 1.211
H19 0.765 -1.407 1.978
H20 0.241 1.166 2.351
H21 -1.085 0.038 2.164
H22 -1.622 0.784 0.005
H23 -0.404 3.281 1.278
H24 -2.784 3.760 1.902
H25 -3.299 2.152 1.176
H26 0.028 2.020 -1.441
H27 1.239 1.767 -0.198
H28 -0.042 -0.260 -2.049
H29 1.640 -0.094 -1.584

Bonds of each atom but hydrogen, with their lengths:
O1: C2 1.203
C2: O1 1.203, O3 1.351, C4 1.504
O3: C2 1.351, H14 0.966
C4: C2 1.504, C5 1.520, H15 1.093, H16 1.092
C5: C4 1.520, C6 1.524, C13 1.539, H17 1.094
C6: C5 1.524, C7 1.534, H18 1.095, H19 1.092
C7: C6 1.534, C8 1.537, H20 1.093, H21 1.092
C8: C7 1.537, C9 1.498, C12 1.524, H22 1.094
C9: C8 1.498, C10 1.462, O11 1.429, H23 1.088
C10: C9 1.462, O11 1.432, H24 1.082, H25 1.083
O11: C9 1.429, C10 1.432
C12: C8 1.524, C13 1.535, H26 1.090, H27 1.094
C13: C5 1.539, C12 1.535, H28 1.090, H29 1.094

Double bond: O1=C2

C8 [C@@H]: H22, C9, C12 clockwise seen from C7

SMILES: O=C(O)C[C@H]1CC[C@@H]([C@@H]2CO2)CC1

---

atom x y z
C1 1.410 1.528 -0.837
S2 1.064 0.663 0.658
O3 2.289 0.336 1.318
O4 0.047 1.405 1.351
C5 0.237 -0.866 0.174
C6 -1.066 -1.125 0.849
Si7 -2.430 0.095 0.345
N8 0.698 -1.718 -0.657
O9 1.912 -1.334 -1.226
H10 0.485 1.623 -1.401
H11 2.174 1.001 -1.394
H12 1.753 2.509 -0.511
H13 -0.934 -1.053 1.930
H14 -1.368 -2.142 0.604
H15 -2.822 0.971 1.458
H16 -3.606 -0.694 -0.081
H17 -1.976 0.895 -0.808
H18 2.131 -2.093 -1.772

Bonds of each atom but hydrogen, with their lengths:
C1: S2 1.762, H10 1.088, H11 1.082, H12 1.089
S2: C1 1.762, O3 1.429, O4 1.437, C5 1.804
O3: S2 1.429
O4: S2 1.437
C5: S2 1.804, C6 1.490, N8 1.276
C6: C5 1.490, Si7 1.898, H13 1.091, H14 1.089
Si7: C6 1.898, H15 1.470, H16 1.479, H17 1.475
N8: C5 1.276, O9 1.395
O9: N8 1.395, H18 0.960

Double bonds: S2=O3, S2=O4, C5=N8

C5=N8 Z: S2 and O9 on the same side

SMILES: CS(=O)(=O)/C(C[SiH3])=N\O